## Tautomeric equilibria, calculated (gas phase, 298.15 K, machine-learned potential, ±0.7 kcal/mol)

tautomer A	tautomer B	ΔH (A to B) (kcal/mol)	ΔG (A to B) (kcal/mol)
CC(=O)Nc1ccc(N)c(Cl)c1	CC(O)=Nc1ccc(N)c(Cl)c1	10.3	10.8
CC(=O)Nc1ccc(N)c(Cl)c1	C=C(O)Nc1ccc(N)c(Cl)c1	24.2	24.7
CC(=O)ONC(=S)Nc1ccc(C)cc1	CC(=O)ON=C(S)Nc1ccc(C)cc1	4.5	4.2
CC(=O)ONC(=S)Nc1ccc(C)cc1	CC(=O)ONC(S)=Nc1ccc(C)cc1	7.0	6.7
CC(=O)ONC(=S)Nc1ccc(C)cc1	C=C(O)ONC(S)=Nc1ccc(C)cc1	31.2	32.0
CC(=O)ONC(=S)Nc1ccc(C)cc1	C=C(O)ONC(=S)Nc1ccc(C)cc1	23.6	24.6